Deprotonation enthalpies of O=Cc1cccnc1O, calculated (gas phase, 298.15 K, ±0.5 kcal/mol):

| ion formed | atom | deprotonation enthalpy (kcal/mol) |
| --- | --- | --- |
| O=Cc1cccnc1[O-] | O | 336.5 |